## Calculated isomers of C8H12O (isolated molecules, 298.15 K, machine-learned potential, ±1.7 kJ/mol)

| isomer | enthalpy above the lowest of these (kJ/mol) |
| --- | --- |
| CC#C/C=C(\C)CCO | 61 |
| C=C/C=C/COCC=C | 85 |
| CC#C[C@H]1CC[C@H]1CO | 98 |
| CO[C@@H]1C=C[C@@H](C)C=C1 | 0 |
| C=CO[C@H](C=C)C1CC1 | 105 |
| CO[C@H]1C=C(C2CC2)C1 | 140 |